Calculated reaction enthalpies from bond strengths (isolated molecules, 298.15 K, bond dissociation enthalpies in kJ/mol, from a machine-learned potential, ±2 kJ/mol)

CC(C)c1cccc(N(C)C)c1 + N (ammonia) → CN(C)c1cccc(N)c1 + CCC (propane); broken C-C in CC(C)c1cccc(N(C)C)c1 419.2, N-H in N (ammonia) 448.6; formed C-N in CN(C)c1cccc(N)c1 433.5, C-H in CCC (propane) 411.8; ΔH 867.8 - 845.3 = 22.5 kJ/mol

CC(C)c1cccc(O)c1 + OO (hydrogen peroxide) → Oc1cccc(O)c1 + CC(C)O (2-propanol); broken C-C in CC(C)c1cccc(O)c1 421.5, O-O in OO (hydrogen peroxide) 209.5; formed C-O in Oc1cccc(O)c1 467.1, C-O in CC(C)O (2-propanol) 398.9; ΔH 631.0 - 866.0 = -235.0 kJ/mol